# Reaction energies (calculated, isolated molecules, 298.15 K, from a machine-learned potential, ±3 kJ/mol)

reaction	type	reaction enthalpy (kJ/mol)	Gibbs energy of reaction (kJ/mol)
SC1CCCC1Br -> SC1C=CCC1 + Br (hydrogen bromide)	loss of hydrogen bromide	66.8	22.4
SC1CCCC1Br -> SC1=CCCC1 + Br (hydrogen bromide)	loss of hydrogen bromide	61.0	16.2
CC(=O)NCC(O)C#N + O (water) -> CC(=O)O (acetic acid) + N#CC(O)CN	hydrolysis of the C(=O)-N bond	23.7	17.1
CC(=O)NCC(O)C#N + C (methane) -> CC (ethane) + N#CC(O)CNC=O	exchange of groups with methane	40.8	40.0
CC(=O)c1cccc(OCCN)c1 + C (methane) -> CCN (ethylamine) + COc1cccc(C(C)=O)c1	exchange of groups with methane	26.0	17.1
CC(=O)c1cccc(OCCN)c1 + O[N+](=O)[O-] (nitric acid) -> CC(=O)c1cc(OCCN)ccc1[N+](=O)[O-] + O (water)	nitration of the aromatic ring with nitric acid	-104.3	-98.5
C#CCC1C=CC(CC(C)=O)C=C1 + CN (methylamine) -> C#CCC1C=CC(CC(C)=NC)C=C1 + O (water)	imine formation with methylamine	3.0	9.5
C#CCC1C=CC(CC(C)=O)C=C1 + O (water) -> C#CCC1C=CC(CC(C)=O)CC1O	addition of water to the C=C bond	-40.7	6.4
CP(C)c1ccc(F)[nH]1 + ClCl (chlorine) -> CP(C)c1cc(Cl)c(F)[nH]1 + Cl (hydrogen chloride)	chlorination of the aromatic ring	-106.3	-104.8
CP(C)c1ccc(F)[nH]1 + O[N+](=O)[O-] (nitric acid) -> CP(C)c1[nH]c(F)cc1[N+](=O)[O-] + O (water)	nitration of the aromatic ring with nitric acid	-125.5	-116.8
O=C(C=CCCl)CCO + Cl (hydrogen chloride) -> O=C(CCO)C(Cl)CCCl	addition of hydrogen chloride to the C=C bond	-48.5	-4.0
O=C(C=CCCl)CCO + ClCl (chlorine) -> O=C(C=CC(Cl)Cl)CCO + Cl (hydrogen chloride)	chlorination of a saturated carbon	-105.6	-103.3